Computed bond lengths and angles (gas phase, atoms numbered as in the SMILES, hydrogens last)

**CC(C)O/N=C/c1ncc(F)nn1**

bond: length (Å)
C1-C2: 1.511
C2-C3: 1.513
C2-O4: 1.442
O4-N5: 1.376
N5=C6: 1.278
C6-C7: 1.464
C7:N8: 1.351
N8:C9: 1.311
C9:C10: 1.400
C10-F11: 1.324
C10:N12: 1.301
N12:N13: 1.339
N13:C7: 1.330

angle: value (degrees)
C1-C2-C3: 113.1
C1-C2-O4: 105.3
C3-C2-O4: 110.3
C2-O4-N5: 109.3
O4-N5-C6: 110.8
N5-C6-C7: 119.7
C6-C7-N8: 119.6
C6-C7-N13: 114.3
N8-C7-N13: 126.0
C7-N8-C9: 115.1
N8-C9-C10: 119.3
C9-C10-F11: 119.2
C9-C10-N12: 123.8
F11-C10-N12: 117.0

**CC(C)O/N=C\c1ncc(F)nn1**

bond: length (Å)
C1-C2: 1.513
C2-C3: 1.511
C2-O4: 1.443
O4-N5: 1.368
N5=C6: 1.283
C6-C7: 1.470
C7:N8: 1.349
N8:C9: 1.315
C9:C10: 1.395
C10-F11: 1.323
C10:N12: 1.304
N12:N13: 1.332
N13:C7: 1.337

angle: value (degrees)
C1-C2-C3: 113.1
C1-C2-O4: 110.2
C3-C2-O4: 105.1
C2-O4-N5: 109.0
O4-N5-C6: 115.0
N5-C6-C7: 131.4
C6-C7-N8: 122.2
C6-C7-N13: 112.2
N8-C7-N13: 125.5
C7-N8-C9: 115.3
N8-C9-C10: 119.4
C9-C10-F11: 119.5
C9-C10-N12: 123.7
F11-C10-N12: 116.8